Electron affinities of radicals, calculated (isolated molecules, 298.15 K, ±0.5 kcal/mol):

radical: anion; electron affinity (kcal/mol)
[CH2]C(=O)[SiH3]: [CH2-]C(=O)[SiH3]; 52.5
[CH2]C(=O)Oc1cc(C(=O)OC)ccc1C(C)C: [CH2-]C(=O)Oc1cc(C(=O)OC)ccc1C(C)C; 53.5
C=CCC=CN(C)C[O]: C=CCC=CN(C)C[O-]; 54.5
CCCC([O])(C#N)c1ccncc1: CCCC([O-])(C#N)c1ccncc1; 77.8